Computed conformers (gas phase, atoms numbered as in the SMILES, hydrogens last, machine-learned potential, ±0.1 kcal/mol):

CC(=O)N[C@]12CCCC[C@@H]1CCC2

conformer	shape	relative energy (kcal/mol)
1	C1-C2-N4-C5 -178°; C2-N4-C5-C6 -65°; N4 on C5 axial; C13 on C5 equatorial; C11 on C10 equatorial	0.00
2	C1-C2-N4-C5 178°; C2-N4-C5-C6 -153°; N4 on C5 axial; C13 on C5 equatorial; C11 on C10 equatorial	3.20
3	C1-C2-N4-C5 -178°; C2-N4-C5-C6 -66°	5.68
4	C1-C2-N4-C5 -176°; C2-N4-C5-C6 63°; N4 on C5 axial; C13 on C5 equatorial; C11 on C10 equatorial	6.71

CC(=O)N[C@]12CCCCC[C@H]1CCSC2

conformer	shape	relative energy (kcal/mol)
1	C1-C2-N4-C5 171°; C2-N4-C5-C6 64°; N4 on C5 axial; C6 on C5 equatorial; C10 on C11 axial	0.00
2	C1-C2-N4-C5 -178°; C2-N4-C5-C6 -180°; N4 on C5 equatorial; C6 on C5 axial; C10 on C11 equatorial	0.09
3	C1-C2-N4-C5 -175°; C2-N4-C5-C6 -60°; N4 on C5 equatorial; C6 on C5 axial; C10 on C11 equatorial	0.76
4	C1-C2-N4-C5 180°; C2-N4-C5-C6 -59°; N4 on C5 equatorial; C6 on C5 axial; C10 on C11 equatorial	0.78
5	C1-C2-N4-C5 -177°; C2-N4-C5-C6 -179°; N4 on C5 equatorial; C6 on C5 axial; C10 on C11 equatorial	1.75

CC(=O)N[C@]12CCCCC[C@@H]1CCSC2

conformer	shape	relative energy (kcal/mol)
1	C1-C2-N4-C5 -169°; C2-N4-C5-C6 -62°; N4 on C5 axial; C6 on C5 equatorial; C10 on C11 equatorial	0.00
2	C1-C2-N4-C5 -168°; C2-N4-C5-C6 -66°; N4 on C5 axial; C6 on C5 equatorial; C10 on C11 equatorial	0.21
3	C1-C2-N4-C5 179°; C2-N4-C5-C6 -178°	2.90
4	C1-C2-N4-C5 175°; C2-N4-C5-C6 -56°	4.63
5	C1-C2-N4-C5 176°; C2-N4-C5-C6 -54°	5.01

CC(=O)N[C@]12CCCCC[C@H]3CCCC[C@]31[C@H](P(C)C)CC2

conformer	shape	relative energy (kcal/mol)
1	C1-C2-N4-C5 -180°; C2-N4-C5-C6 -60°; C16-C17-P18-C19 138°; C10 on C11 axial; C17 on C16 axial; C5 on C16 equatorial	0.00
2	C1-C2-N4-C5 -173°; C2-N4-C5-C6 -63°; C16-C17-P18-C19 -177°; C10 on C11 axial; C17 on C16 axial; C5 on C16 equatorial	0.79
3	C1-C2-N4-C5 -175°; C2-N4-C5-C6 -55°; C16-C17-P18-C19 90°	4.41
4	C1-C2-N4-C5 -7°; C2-N4-C5-C6 -59°; C16-C17-P18-C19 -104°; C10 on C11 axial; C17 on C16 axial; C5 on C16 equatorial	5.11

CC(=O)N[C@]12CCCCC[C@@H]3CCCC[C@]31[C@H](P(C)C)CC2

conformer	shape	relative energy (kcal/mol)
1	C1-C2-N4-C5 -172°; C2-N4-C5-C6 -63°; C16-C17-P18-C19 82°; C10 on C11 equatorial; C17 on C16 axial; C5 on C16 equatorial	0.00
2	C1-C2-N4-C5 -174°; C2-N4-C5-C6 -59°; C16-C17-P18-C19 80°; C10 on C11 equatorial; C17 on C16 axial; C5 on C16 equatorial	0.58
3	C1-C2-N4-C5 177°; C2-N4-C5-C6 -60°; C16-C17-P18-C19 135°; C10 on C11 equatorial; C17 on C16 axial; C5 on C16 equatorial	1.66
4	C1-C2-N4-C5 -180°; C2-N4-C5-C6 -61°; C16-C17-P18-C19 123°	4.76
5	C1-C2-N4-C5 -169°; C2-N4-C5-C6 -61°; C16-C17-P18-C19 -180°	5.49

CC(=O)N[C@]12CCCCN[C@H]1CSCC2

conformer	shape	relative energy (kcal/mol)
1	C1-C2-N4-C5 177°; C2-N4-C5-C6 -61°; N4 on C5 equatorial; C6 on C5 axial; N10 on C11 equatorial; hydrogen bond N4-H···N10 2.13 Å	0.00
2	C1-C2-N4-C5 -177°; C2-N4-C5-C6 -65°	0.00
3	C1-C2-N4-C5 -176°; C2-N4-C5-C6 65°; N4 on C5 axial; C6 on C5 equatorial; N10 on C11 axial	0.49
4	C1-C2-N4-C5 -169°; C2-N4-C5-C6 -66°	1.08
5	C1-C2-N4-C5 -174°; C2-N4-C5-C6 -65°	1.08